Calculated bond dissociation enthalpy by substituent (gas phase, 298.15 K, machine-learned potential, ±2 kJ/mol)

| substituent | molecule | product | bond dissociation enthalpy (kJ/mol) |
| --- | --- | --- | --- |
| vinyl | C=CCN(C)C(=O)COC | [CH2]C=C + C[N]C(=O)COC | 318 |
| carboxy | COCC(=O)N(C)CC(=O)O | C[N]C(=O)COC + [CH2]C(=O)O | 361 |
| methoxycarbonyl | COCC(=O)N(C)CC(=O)OC | C[N]C(=O)COC + [CH2]C(=O)OC | 363 |
| aminomethyl | COCC(=O)N(C)CCN | C[N]C(=O)COC + [CH2]CN | 381 |
| benzyl | COCC(=O)N(C)CCc1ccccc1 | C[N]C(=O)COC + [CH2]Cc1ccccc1 | 386 |
| acetoxy | COCC(=O)N(C)COC(C)=O | C[N]C(=O)COC + [CH2]OC(C)=O | 386 |
| hydroxymethyl | COCC(=O)N(C)CCO | C[N]C(=O)COC + [CH2]CO | 387 |
| hydroxy | COCC(=O)N(C)CO | C[N]C(=O)COC + [CH2]O | 389 |

| substituent | molecule | product | bond dissociation enthalpy (kJ/mol) |
| --- | --- | --- | --- |
| acetoxy | CC(=O)OCC(O)CC(=O)O | CC(=O)OC[CH]O + [CH2]C(=O)O | 334 |
| methylsulfonyl | CS(=O)(=O)CC(O)CC(=O)O | CS(=O)(=O)C[CH]O + [CH2]C(=O)O | 342 |
| chloro | O=C(O)CC(O)CCl | [CH2]C(=O)O + O[CH]CCl | 344 |
| aminomethyl | NCCC(O)CC(=O)O | NCC[CH]O + [CH2]C(=O)O | 347 |
| acetyl | CC(=O)CC(O)CC(=O)O | CC(=O)C[CH]O + [CH2]C(=O)O | 349 |
| acetamido | CC(=O)NCC(O)CC(=O)O | CC(=O)NC[CH]O + [CH2]C(=O)O | 351 |
| hydroxy | O=C(O)CC(O)CO | [CH2]C(=O)O + O[CH]CO | 355 |
| cyano | N#CCC(O)CC(=O)O | N#CC[CH]O + [CH2]C(=O)O | 362 |

| substituent | molecule | product | bond dissociation enthalpy (kJ/mol) |
| --- | --- | --- | --- |
| methyl | CCC(C)P(=O)(O)O | [CH2]C(CC)P(=O)(O)O + [H] | 422 |
| carbamoyl | CC(CC(N)=O)P(=O)(O)O | [CH2]C(CC(N)=O)P(=O)(O)O + [H] | 423 |
| acetyl | CC(=O)CC(C)P(=O)(O)O | [CH2]C(CC(C)=O)P(=O)(O)O + [H] | 424 |
| formyl | CC(CC=O)P(=O)(O)O | [CH2]C(CC=O)P(=O)(O)O + [H] | 424 |
| hydroxy | CC(CO)P(=O)(O)O | [CH2]C(CO)P(=O)(O)O + [H] | 424 |
| H | CC(C)P(=O)(O)O | [CH2]C(C)P(=O)(O)O + [H] | 424 |
| trifluoromethyl | CC(CC(F)(F)F)P(=O)(O)O | [CH2]C(CC(F)(F)F)P(=O)(O)O + [H] | 424 |
| benzyl | CC(CCc1ccccc1)P(=O)(O)O | [CH2]C(CCc1ccccc1)P(=O)(O)O + [H] | 424 |